Geometry (calculated, gas phase, Å, at the energy minimum)

41
C15H17N3O5S
H -1.000 -0.158 -0.460
H 2.505 1.837 -0.048
C -0.719 1.310 -1.944
H -4.051 0.216 -2.594
H 1.127 3.679 -0.825
H 0.164 -2.017 -1.589
C 1.609 -0.510 0.237
N 1.999 0.419 4.862
C 2.379 1.965 -1.124
H -3.546 0.234 -0.897
O -1.529 -1.490 4.364
H 2.372 -1.472 -1.403
H 2.217 0.690 -2.869
C 1.727 -0.609 -1.215
H 0.253 -0.314 5.815
N 2.404 0.396 3.530
H 0.541 -0.984 -2.957
C 1.478 -0.202 2.832
H -2.690 -2.271 3.448
O -0.904 -1.582 2.181
H 3.211 2.586 -1.465
N 0.438 -0.591 3.683
C 0.384 -0.985 -1.874
S -2.428 1.937 -2.200
H -2.356 -1.685 -1.825
C -0.846 -0.155 -1.543
H -1.942 -0.776 -3.289
C -0.755 -1.255 3.466
O -0.047 2.039 -0.951
H 1.013 2.991 -2.446
C 0.848 -0.161 4.932
C 1.522 -0.405 1.437
C 2.494 0.606 -1.815
O -2.958 -2.586 2.557
C 1.105 2.743 -1.383
C -2.036 -2.282 1.681
H 3.550 0.337 -1.800
C -3.199 0.314 -1.927
H -0.189 1.413 -2.895
C -2.100 -0.699 -2.210
O -2.042 -2.524 0.525

Structure: O=C(O)OC(=O)n1cnnc1C#C[C@@H]1CCCO[C@@H]2SCC[C@H]2C1

16
C6H7FO2
H 1.274 1.583 1.304
H -2.787 0.152 -2.499
O 1.139 0.143 3.520
H -1.505 0.628 -0.380
O 1.811 -1.308 1.951
F -1.950 -0.755 -4.098
H 1.579 -0.519 4.068
C 1.255 -0.284 2.246
H 1.407 -0.301 -0.522
H -0.333 1.007 1.679
C -0.720 -0.330 -2.165
C 0.634 0.696 1.285
C 0.517 0.150 -0.099
C -1.858 -0.270 -2.852
C -0.612 0.189 -0.814
H 0.149 -0.780 -2.625

Structure: O=C(O)C/C=C/C=C/F

16
C6H7FO2
H -0.410 1.700 0.919
C -1.270 0.261 2.228
O -1.649 -0.876 2.303
C 0.939 -0.950 -1.886
O -1.826 1.265 2.938
H 0.682 0.997 2.088
H -2.529 0.865 3.466
H 1.442 -1.425 -3.919
C 0.487 0.033 -0.919
H 1.156 -1.954 -1.546
F 0.867 0.501 -3.712
H 0.525 -1.246 0.745
C -0.123 0.759 1.387
H 0.275 1.029 -1.288
C 0.327 -0.246 0.380
C 1.108 -0.711 -3.184

Structure: O=C(O)C/C=C/C=C\F

16
C6H7FO2
C 0.575 -0.472 1.766
H -0.543 1.928 -0.439
F 1.227 -1.715 3.625
C 0.057 0.752 1.181
O -1.609 1.047 -2.545
O -0.673 -0.853 -3.273
C 0.113 -0.016 -1.217
H 1.123 0.104 -1.622
H -1.286 -0.669 -3.996
H -0.173 1.553 1.873
C 0.748 -0.589 3.080
H 0.048 -1.049 -0.879
H 0.838 -1.313 1.139
C -0.152 0.970 -0.125
C -0.827 0.149 -2.383
H 0.533 0.173 3.815

Structure: O=C(O)C/C=C\C=C\F

52
C16H29FN2O2S2
C -0.728 -0.137 -2.122
H -3.906 -0.030 -3.473
C 2.969 -0.924 2.756
F -2.893 -1.003 -1.540
C 0.769 -2.824 1.672
H 0.014 -2.014 -2.499
H -0.310 0.462 -2.937
H 1.638 1.371 2.458
H -1.416 2.682 -0.186
N 0.214 -1.250 -1.865
H -0.058 -3.345 2.148
C -0.868 0.739 -0.853
H 3.240 -1.970 2.618
H 1.651 1.050 4.181
C 0.832 -0.713 0.409
C -2.087 -0.641 -2.629
H -1.625 0.255 -0.233
C 1.470 -0.738 2.993
H -1.878 2.210 -3.711
H 3.517 -0.559 3.626
H -3.488 1.581 -1.213
O 2.893 1.344 0.308
H 1.274 -2.557 4.199
H 0.128 0.952 3.302
H -0.433 -1.083 2.089
H 3.307 -0.357 1.891
H -1.918 -1.573 -3.173
H -0.697 2.696 -1.767
H 1.694 -3.180 2.116
H -0.010 -1.372 4.458
S 0.826 -3.279 -0.100
C 1.199 0.749 3.235
S 1.800 1.674 -0.550
H 1.602 -1.095 5.121
H 1.888 -0.828 0.161
H 1.609 1.592 -2.742
H -2.545 0.115 -4.558
C -2.868 0.300 -3.531
C -2.782 2.198 -1.774
H -3.617 2.276 -3.759
C 1.058 -1.491 4.263
H 2.037 0.097 -2.111
N 2.155 1.107 -2.044
H -3.135 3.227 -1.696
C 0.084 -1.687 -0.486
C -1.395 2.145 -1.136
H 0.125 1.290 0.955
O 1.416 3.040 -0.721
C 0.383 0.728 0.057
C 0.613 -1.278 1.822
C -2.779 1.800 -3.248
H -0.966 -1.751 -0.181

Structure: CC(C)(C)[C@@H]1CS[C@@H]2N[C@@H]3[C@H](CCCC[C@@H]3F)[C@H](S(N)(=O)=O)[C@@H]12

52
C16H29FN2O2S2
H 4.603 0.259 0.723
H -4.075 0.047 -0.800
H 2.990 1.720 1.508
N 1.382 -1.834 -0.636
H -2.560 -2.905 1.809
C 0.033 -2.043 -0.152
C 1.353 1.880 0.104
H -4.939 0.117 2.071
C -3.016 -0.010 1.096
N 0.374 -0.988 -3.271
H 3.565 2.157 -1.444
H 1.036 -0.379 -3.731
H -1.860 0.494 2.883
H -1.561 1.562 1.508
H -4.682 -1.402 1.212
H -0.852 1.233 -0.732
C -4.198 -0.647 1.834
C -0.300 0.307 -0.890
C -2.053 -1.128 0.628
C 4.370 0.479 -0.321
C 2.765 2.238 0.572
C -2.327 0.986 2.029
H -2.538 -1.646 -0.202
O -1.972 -0.929 -2.458
H 2.777 3.302 0.808
H -4.339 1.458 0.234
C 1.212 0.625 -0.763
H -0.148 -0.342 1.081
H 4.732 2.568 -0.215
H 2.089 -0.515 0.879
H 1.598 0.859 -1.758
C 3.416 -0.589 -0.806
S -0.812 -0.104 -2.573
H -1.672 -1.676 2.715
H 0.943 2.708 -0.478
H -3.896 -1.117 2.770
C 3.880 1.921 -0.424
H 5.296 0.356 -0.884
H 0.832 -1.605 -2.598
O -0.860 1.128 -3.299
H 1.989 -2.616 -0.436
C -0.644 -0.724 0.180
H -3.059 1.695 2.417
H -2.844 1.289 -0.670
H -0.537 -2.555 -0.930
C 2.012 -0.583 -0.214
C -1.770 -2.162 1.745
F 4.007 -1.820 -0.488
S -0.182 -3.009 1.386
H 0.711 1.775 0.984
C -3.594 0.738 -0.108
H 3.325 -0.574 -1.896

Structure: CC(C)(C)[C@@H]1CS[C@@H]2N[C@@H]3[C@H](CCCC[C@H]3F)[C@@H](S(N)(=O)=O)[C@@H]12